Bond lengths and angles of CC(C)c1ccnc(CO)c1 (computed, gas phase, atoms numbered as in the SMILES, hydrogens last)

bond,length (Å)
C1-C2,1.528
C2-C3,1.528
C2-C4,1.508
C4:C5,1.399
C5:C6,1.382
C6:N7,1.340
N7:C8,1.329
C8-C9,1.511
C9-O10,1.402
C8:C11,1.395
C11:C4,1.386

angle,value (degrees)
C1-C2-C3,110.8
C1-C2-C4,111.1
C3-C2-C4,111.1
C2-C4-C5,121.5
C2-C4-C11,121.5
C5-C4-C11,117.1
C4-C5-C6,119.3
C5-C6-N7,123.4
C6-N7-C8,117.6
N7-C8-C9,115.8
N7-C8-C11,122.8
C9-C8-C11,121.3
C8-C9-O10,112.0
C8-C11-C4,119.8